# Enthalpies of homolysis (calculated, isolated molecules, 298.15 K, some bonds left out, ±2 kJ/mol)

## COOCC(O)CC#N

| bond | radicals formed | enthalpy of homolysis (kJ/mol) |
| --- | --- | --- |
| C-O | [CH3] + N#CCC(O)CO[O] | 287 |
| O-O | C[O] + N#CCC(O)C[O] | 165 |
| C-O | CO[O] + [CH2]C(O)CC#N | 296 |
| C-O | COOC[CH]CC#N + [OH] | 410 |
| C-C | COOC[CH]O + [CH2]C#N | 335 |
| C-C | [CH2]C(O)COOC + [C]#N | 509 |
| C-H | COOC[C](O)CC#N + [H] | 399 |
| O-H | COOCC([O])CC#N + [H] | 452 |
| C-H | COOCC(O)[CH]C#N + [H] | 396 |

## COOCC(O)CC(=O)O

| bond | radicals formed | enthalpy of homolysis (kJ/mol) |
| --- | --- | --- |
| C-O | [CH3] + [O]OCC(O)CC(=O)O | 284 |
| O-O | C[O] + [O]CC(O)CC(=O)O | 166 |
| C-O | CO[O] + [CH2]C(O)CC(=O)O | 292 |
| C-O | COOC[CH]CC(=O)O + [OH] | 410 |
| C-C | COOC[CH]O + [CH2]C(=O)O | 351 |
| C-C | [CH2]C(O)COOC + O=[C]O | 395 |
| C-O | COOCC(O)C[C]=O + [OH] | 462 |
| C-H | COOC[C](O)CC(=O)O + [H] | 396 |
| O-H | COOCC([O])CC(=O)O + [H] | 454 |
| C-H | COOCC(O)[CH]C(=O)O + [H] | 402 |
| O-H | COOCC(O)CC([O])=O + [H] | 465 |

## COOCC(O)CO

| bond | radicals formed | enthalpy of homolysis (kJ/mol) |
| --- | --- | --- |
| C-O | [CH3] + [O]OCC(O)CO | 286 |
| O-O | C[O] + [O]CC(O)CO | 160 |
| C-O | CO[O] + [CH2]C(O)CO | 295 |
| C-O | COOC[CH]CO + [OH] | 409 |
| C-C | COOC[CH]O + [CH2]O | 357 |
| C-O | [CH2]C(O)COOC + [OH] | 404 |
| C-H | COOC[C](O)CO + [H] | 400 |
| O-H | COOCC([O])CO + [H] | 452 |
| C-H | COOCC(O)[CH]O + [H] | 399 |
| O-H | COOCC(O)C[O] + [H] | 449 |

## COP(=O)(CC(C)O)OC

| bond | radicals formed | enthalpy of homolysis (kJ/mol) |
| --- | --- | --- |
| C-O | [CH3] + COP([O])(=O)CC(C)O | 382 |
| O-P | C[O] + CO[P](=O)CC(C)O | 462 |
| C-P | CO[P](=O)OC + [CH2]C(C)O | 401 |
| C-C | [CH2]P(=O)(OC)OC + C[CH]O | 378 |
| C-C | COP(=O)(C[CH]O)OC + [CH3] | 362 |
| C-O | C[CH]CP(=O)(OC)OC + [OH] | 408 |
| C-H | [CH2]OP(=O)(CC(C)O)OC + [H] | 419 |
| C-H | COP(=O)([CH]C(C)O)OC + [H] | 419 |
| C-H | COP(=O)(C[C](C)O)OC + [H] | 390 |
| C-H | [CH2]C(O)CP(=O)(OC)OC + [H] | 431 |
| O-H | COP(=O)(CC(C)[O])OC + [H] | 460 |